Conformers of ClC[C@H]1C[C@H]1/C=C/c1ccco1, calculated (isolated molecules, atoms numbered as in the SMILES, hydrogens last, ±0.4 kJ/mol)

| conformer | shape | ΔE (kJ/mol) |
| --- | --- | --- |
| 1 | Cl1-C2-C3-C4 -153°; C4-C5-C6-C7 -21°; C6-C7-C8-C9 180° | 0.0 |
| 2 | Cl1-C2-C3-C4 85°; C4-C5-C6-C7 -151°; C6-C7-C8-C9 -179° | 0.4 |
| 3 | Cl1-C2-C3-C4 78°; C4-C5-C6-C7 -20°; C6-C7-C8-C9 179° | 1.8 |
| 4 | Cl1-C2-C3-C4 80°; C4-C5-C6-C7 -19°; C6-C7-C8-C9 -5° | 7.4 |
| 5 | Cl1-C2-C3-C4 -159°; C4-C5-C6-C7 147°; C6-C7-C8-C9 1° | 12.9 |